# Acidities, computed (isolated molecules, 298.15 K, ±1.8 kJ/mol)

## OCCCC(O)O

| ion formed | atom | deprotonation enthalpy (kJ/mol) |
| --- | --- | --- |
| [O-]C(O)CCCO | O | 1471 |

## Oc1cc(O)[nH]n1

| ion formed | atom | deprotonation enthalpy (kJ/mol) |
| --- | --- | --- |
| [O-]c1cc(O)n[nH]1 | O | 1411 |
| Oc1cc(O)[n-]n1 | N | 1451 |
| [O-]c1cc(O)[nH]n1 | O | 1486 |

## O=[N+]([O-])N1C=CNC=C1

| ion formed | atom | deprotonation enthalpy (kJ/mol) |
| --- | --- | --- |
| O=[N+]([O-])N1C=C[N-]C=C1 | N | 1407 |